Acidities (computed, gas phase, 298.15 K, ±0.02 eV)

CC(=O)NC1CCCC(N(C)C)N1

ion formed	atom	deprotonation enthalpy (eV)
CC(=O)[N-]C1CCCC(N(C)C)N1	N	15.325
[CH2-]C(=O)NC1CCCC(N(C)C)N1	C	16.086
CC(=O)NC1CCCC(N(C)C)[N-]1	N	16.247

CC(=O)NC1CCCC(N)N1

ion formed	atom	deprotonation enthalpy (eV)
CC(=O)[N-]C1CCCC(N)N1	N	15.404
CC(=O)NC1CCCC(N)[N-]1	N	16.169
[CH2-]C(=O)NC1CCCC(N)N1	C	16.188
CC(=O)NC1CCCC([NH-])N1	N	16.553

CC(=O)NC1CCCC(NC(C)=O)N1

ion formed	atom	deprotonation enthalpy (eV)
CC(=O)[N-]C1CCCC(NC(C)=O)N1	N	15.129
CC(=O)NC1CCCC(NC(C)=O)[N-]1	N	15.923
[CH2-]C(=O)NC1CCCC(NC(C)=O)N1	C	15.981

CC(=O)NC1CCCC(S)N1

ion formed	atom	deprotonation enthalpy (eV)
CC(=O)[N-]C1CCCC(S)N1	N	15.261
[CH2-]C(=O)NC1CCCC(S)N1	C	16.145

CC(=O)NC1CCCC([N+](=O)[O-])N1

ion formed	atom	deprotonation enthalpy (eV)
CC(=O)NC1CCC[C-]([N+](=O)[O-])N1	C	15.144
CC(=O)[N-]C1CCCC([N+](=O)[O-])N1	N	15.184
[CH2-]C(=O)NC1CCCC([N+](=O)[O-])N1	C	16.023

CC(=O)NC1CCCC(c2ccccc2)N1

ion formed	atom	deprotonation enthalpy (eV)
CC(=O)[N-]C1CCCC(c2ccccc2)N1	N	15.343
CC(=O)NC1CCCC(c2ccccc2)[N-]1	N	16.101
[CH2-]C(=O)NC1CCCC(c2ccccc2)N1	C	16.135

CC(=O)NC1CCCCN1

ion formed	atom	deprotonation enthalpy (eV)
CC(=O)[N-]C1CCCCN1	N	15.512
[CH2-]C(=O)NC1CCCCN1	C	16.292
CC(=O)NC1CCCC[N-]1	N	16.414

CC(=O)OC1CCCC(Br)N1

ion formed	atom	deprotonation enthalpy (eV)
[CH2-]C(=O)OC1CCCC(Br)N1	C	16.061